Computed isomers of C11H12O4 (isolated molecules, 298.15 K, from a machine-learned potential, ±1 kJ/mol)

| isomer | enthalpy above the lowest of these (kJ/mol) |
| --- | --- |
| C=CO[C@H](/C=C/C(=O)OC)c1ccco1 | 0.0 |
| C=CO[C@H](/C=C\C(=O)OC)c1ccco1 | 2.4 |